Bond lengths and angles (calculated, isolated molecules, atoms numbered as in the SMILES, hydrogens last)

C=C[C@H](COC)OC(=O)Cc1ccc(F)cc1:

bond: length (Å)
C1=C2: 1.331
C2-C3: 1.492
C3-C4: 1.526
C4-O5: 1.407
O5-C6: 1.415
C3-O7: 1.453
O7-C8: 1.342
C8=O9: 1.205
C8-C10: 1.510
C10-C11: 1.510
C11:C12: 1.395
C12:C13: 1.389
C13:C14: 1.384
C14-F15: 1.343
C14:C16: 1.382
C16:C17: 1.391
C17:C11: 1.392
C1-H18: 1.082
C1-H19: 1.080
C2-H20: 1.082
C3-H21: 1.090
C4-H22: 1.090
C4-H23: 1.095
C6-H24: 1.087
C6-H25: 1.095
C6-H26: 1.091
C10-H27: 1.087
C10-H28: 1.088
C12-H29: 1.082
C13-H30: 1.080
C16-H31: 1.080
C17-H32: 1.082

angle: value (degrees)
C1-C2-C3: 122.6
C2-C3-C4: 112.9
C2-C3-O7: 106.6
C4-C3-O7: 110.2
C3-C4-O5: 114.8
C4-O5-C6: 114.2
C3-O7-C8: 115.9
O7-C8-O9: 124.4
O7-C8-C10: 110.8
O9-C8-C10: 124.7
C8-C10-C11: 109.0
C10-C11-C12: 120.0
C10-C11-C17: 121.0
C12-C11-C17: 119.0

C=C[C@H](COC)OC(C)=O:

bond: length (Å)
C1=C2: 1.331
C2-C3: 1.492
C3-C4: 1.525
C4-O5: 1.404
O5-C6: 1.415
C3-O7: 1.440
O7-C8: 1.347
C8-C9: 1.499
C8=O10: 1.204
C1-H11: 1.082
C1-H12: 1.080
C2-H13: 1.084
C3-H14: 1.088
C4-H15: 1.090
C4-H16: 1.096
C6-H17: 1.091
C6-H18: 1.086
C6-H19: 1.094
C9-H20: 1.087
C9-H21: 1.084
C9-H22: 1.088

angle: value (degrees)
C1-C2-C3: 123.4
C2-C3-C4: 111.0
C2-C3-O7: 107.6
C4-C3-O7: 107.4
C3-C4-O5: 113.3
C4-O5-C6: 113.1
C3-O7-C8: 116.9
O7-C8-C9: 110.4
O7-C8-O10: 124.3
C9-C8-O10: 125.2

C=C[C@H](Cc1ccccc1)OC(=O)CC:

bond: length (Å)
C1=C2: 1.331
C2-C3: 1.494
C3-C4: 1.533
C4-C5: 1.504
C5:C6: 1.396
C6:C7: 1.390
C7:C8: 1.392
C8:C9: 1.390
C9:C10: 1.392
C3-O11: 1.436
O11-C12: 1.347
C12=O13: 1.205
C12-C14: 1.505
C14-C15: 1.517
C10:C5: 1.393
C1-H16: 1.080
C1-H17: 1.080
C2-H18: 1.084
C3-H19: 1.091
C4-H20: 1.090
C4-H21: 1.090
C6-H22: 1.083
C7-H23: 1.081
C8-H24: 1.081
C9-H25: 1.081
C10-H26: 1.083
C14-H27: 1.091
C14-H28: 1.091
C15-H29: 1.088
C15-H30: 1.087
C15-H31: 1.088

angle: value (degrees)
C1-C2-C3: 125.5
C2-C3-C4: 112.3
C2-C3-O11: 108.6
C4-C3-O11: 109.4
C3-C4-C5: 111.4
C4-C5-C6: 119.6
C4-C5-C10: 121.6
C6-C5-C10: 118.8
C5-C6-C7: 120.7
C6-C7-C8: 120.1
C7-C8-C9: 119.7
C8-C9-C10: 120.1
C9-C10-C5: 120.7
C3-O11-C12: 115.7

C=C[C@H](Cc1ccccc1)OC(=O)CCN:

bond: length (Å)
C1=C2: 1.331
C2-C3: 1.495
C3-C4: 1.532
C4-C5: 1.504
C5:C6: 1.396
C6:C7: 1.390
C7:C8: 1.391
C8:C9: 1.390
C9:C10: 1.391
C3-O11: 1.437
O11-C12: 1.343
C12=O13: 1.207
C12-C14: 1.505
C14-C15: 1.516
C15-N16: 1.460
C10:C5: 1.394
C1-H17: 1.080
C1-H18: 1.080
C2-H19: 1.083
C3-H20: 1.091
C4-H21: 1.090
C4-H22: 1.090
C6-H23: 1.083
C7-H24: 1.081
C8-H25: 1.081
C9-H26: 1.081
C10-H27: 1.083
C14-H28: 1.090
C14-H29: 1.091
C15-H30: 1.095
C15-H31: 1.089
N16-H32: 1.010
N16-H33: 1.012

angle: value (degrees)
C1-C2-C3: 125.5
C2-C3-C4: 112.5
C2-C3-O11: 108.4
C4-C3-O11: 109.1
C3-C4-C5: 111.7
C4-C5-C6: 119.9
C4-C5-C10: 121.3
C6-C5-C10: 118.7
C5-C6-C7: 120.7
C6-C7-C8: 120.1
C7-C8-C9: 119.7
C8-C9-C10: 120.1
C9-C10-C5: 120.7
C3-O11-C12: 116.2